Reaction thermochemistry, calculated (isolated molecules, 298.15 K, machine-learned potential, ±0.6 kcal/mol)

reaction: reaction enthalpy (kcal/mol); Gibbs energy of reaction (kcal/mol)
CC(Cl)CCCN + chlorine, ClCl ⇌ CC(Cl)CCC(N)Cl + hydrogen chloride, Cl: -36.1; -35.4
CCC(Cl)C(C)C + methane, C ⇌ propane, CCC + CCC(C)Cl: 3.7; 1.8
CCC(Cl)C(F)(F)F + methane, C ⇌ propane, CCC + FC(F)(F)CCl: 6.2; 4.3